Calculated heats of reaction (gas phase, 298.15 K, ±0.8 kcal/mol):

| reaction | reaction enthalpy (kcal/mol) |
| --- | --- |
| C#CC1CCC(=O)C([N+](=O)[O-])C1 + chlorine (ClCl) = C#CC1CCC(=O)C(Cl)([N+](=O)[O-])C1 + hydrogen chloride (Cl) | -23.3 |
| C#CC1CCC(=O)C([N+](=O)[O-])C1 + methanol (CO) = C#CC1CCC(O)(OC)C([N+](=O)[O-])C1 | -15.4 |